**Enthalpies of isomers of C14H22F2N2O2S, calculated (isolated molecules, 298.15 K, machine-learned potential, ±0.3 kcal/mol)**

isomer: enthalpy above the lowest of these (kcal/mol)
CC[C@H]1S[C@H](CO)[C@@H](C(F)F)CC[C@H](NC(C)=O)[C@H]1C#N: 1.4
CC[C@H]1S[C@H](CO)[C@H](C(F)F)CC[C@@H](NC(C)=O)[C@H]1C#N: 1.3
CC[C@H]1S[C@H](CO)[C@@H](C(F)F)CC[C@H](NC(C)=O)[C@@H]1C#N: 0.0